Computed conformers of C=C[C@]1(CC(=O)[C@H]2Cc3ncsc3CN2)CCC[C@@H]1S(N)(=O)=O (gas phase, atoms numbered as in the SMILES, hydrogens last, ±0.4 kJ/mol)

conformer: shape, energy above the lowest (kJ/mol)
1: C1-C2-C3-C4 72°; C2-C3-C4-C5 56°; C3-C4-C5-O6 -29°; C4-C5-C7-C8 -170°; C18-C19-S20-N21 -74°; hydrogen bond N15-H···O22 2.23 Å; hydrogen bond N21-H···O6 2.08 Å, 0.0
2: C1-C2-C3-C4 116°; C2-C3-C4-C5 162°; C3-C4-C5-O6 27°; C4-C5-C7-C8 -179°; C18-C19-S20-N21 66°, 0.6
3: C1-C2-C3-C4 -3°; C2-C3-C4-C5 179°; C3-C4-C5-O6 -1°; C4-C5-C7-C8 140°; C18-C19-S20-N21 -54°, 1.5
4: C1-C2-C3-C4 -11°; C2-C3-C4-C5 -64°; C3-C4-C5-O6 -13°; C4-C5-C7-C8 42°; C18-C19-S20-N21 -54°, 3.9
5: C1-C2-C3-C4 117°; C2-C3-C4-C5 -74°; C3-C4-C5-O6 -94°; C4-C5-C7-C8 95°; C18-C19-S20-N21 58°, 9.4